# Conformers (calculated, isolated molecules, atoms numbered as in the SMILES, hydrogens last, machine-learned potential, ±0.004 eV)

## C#CC[P@H]C1CC1

conformer	shape	ΔE (eV)
1	C2-C3-P4-C5 50°; C3-P4-C5-C6 95°	0.000
2	C2-C3-P4-C5 -74°; C3-P4-C5-C6 96°	0.044
3	C2-C3-P4-C5 169°; C3-P4-C5-C6 94°	0.047
4	C2-C3-P4-C5 -71°; C3-P4-C5-C6 -136°	0.071
5	C2-C3-P4-C5 166°; C3-P4-C5-C6 -136°	0.083

## C#CC[P@H]CC(C)=O

conformer	shape	ΔE (eV)
1	C2-C3-P4-C5 44°; C3-P4-C5-C6 75°; P4-C5-C6-C7 169°	0.000
2	C2-C3-P4-C5 -74°; C3-P4-C5-C6 -63°; P4-C5-C6-C7 -94°	0.001
3	C2-C3-P4-C5 164°; C3-P4-C5-C6 -59°; P4-C5-C6-C7 -92°	0.011
4	C2-C3-P4-C5 56°; C3-P4-C5-C6 80°; P4-C5-C6-C7 95°	0.012
5	C2-C3-P4-C5 -58°; C3-P4-C5-C6 -44°; P4-C5-C6-C7 146°	0.025

## C#CC[P@H]C[C@@H]1CO1

conformer	shape	ΔE (eV)
1	C2-C3-P4-C5 49°; C3-P4-C5-C6 85°; P4-C5-C6-C7 40°	0.000
2	C2-C3-P4-C5 47°; C3-P4-C5-C6 75°; P4-C5-C6-C7 -96°	0.010
3	C2-C3-P4-C5 -71°; C3-P4-C5-C6 -60°; P4-C5-C6-C7 146°	0.043
4	C2-C3-P4-C5 51°; C3-P4-C5-C6 -161°; P4-C5-C6-C7 -86°	0.056
5	C2-C3-P4-C5 170°; C3-P4-C5-C6 -50°; P4-C5-C6-C7 150°	0.056

## C#CC[P@H]CCC

conformer	shape	ΔE (eV)
1	C2-C3-P4-C5 44°; C3-P4-C5-C6 71°; P4-C5-C6-C7 178°	0.000
2	C2-C3-P4-C5 51°; C3-P4-C5-C6 -168°; P4-C5-C6-C7 -177°	0.016
3	C2-C3-P4-C5 47°; C3-P4-C5-C6 77°; P4-C5-C6-C7 68°	0.030
4	C2-C3-P4-C5 51°; C3-P4-C5-C6 -177°; P4-C5-C6-C7 65°	0.034
5	C2-C3-P4-C5 -72°; C3-P4-C5-C6 -171°; P4-C5-C6-C7 -179°	0.047

## C#CC[P@H]CCc1ccccc1

conformer	shape	ΔE (eV)
1	C2-C3-P4-C5 45°; C3-P4-C5-C6 90°; P4-C5-C6-C7 -59°; C5-C6-C7-C8 -71°	0.000
2	C2-C3-P4-C5 42°; C3-P4-C5-C6 70°; P4-C5-C6-C7 178°; C5-C6-C7-C8 -87°	0.048
3	C2-C3-P4-C5 51°; C3-P4-C5-C6 -173°; P4-C5-C6-C7 63°; C5-C6-C7-C8 71°	0.064
4	C2-C3-P4-C5 51°; C3-P4-C5-C6 -168°; P4-C5-C6-C7 -179°; C5-C6-C7-C8 88°	0.074
5	C2-C3-P4-C5 -70°; C3-P4-C5-C6 -178°; P4-C5-C6-C7 63°; C5-C6-C7-C8 75°	0.088

## C#CC[P@H]CO

conformer	shape	ΔE (eV)
1	C2-C3-P4-C5 50°; C3-P4-C5-O6 -68°; P4-C5-O6-H13 53°	0.000
2	C2-C3-P4-C5 -55°; C3-P4-C5-O6 -40°; P4-C5-O6-H13 80°	0.018
3	C2-C3-P4-C5 -71°; C3-P4-C5-O6 -51°; P4-C5-O6-H13 170°	0.032
4	C2-C3-P4-C5 55°; C3-P4-C5-O6 78°; P4-C5-O6-H13 61°	0.036
5	C2-C3-P4-C5 161°; C3-P4-C5-O6 -47°; P4-C5-O6-H13 -62°	0.048